**Conformers of NS(=O)(=O)c1ccnc(F)c1C#Cc1nnns1, computed (gas phase, atoms numbered as in the SMILES, hydrogens last, from a machine-learned potential, ±0.4 kJ/mol)**

conformer	shape	energy above the lowest (kJ/mol)
1	H19-N1-S2-O3 -4°; N1-S2-C5-C6 124°	0.00
2	H19-N1-S2-O3 -1°; N1-S2-C5-C6 116°	9.45
3	H19-N1-S2-O3 131°; N1-S2-C5-C6 1°	14.64